Calculated heats of reaction (isolated molecules, 298.15 K, from a machine-learned potential, ±0.7 kcal/mol):

| reaction | type | heat of reaction (kcal/mol) |
| --- | --- | --- |
| Cc1coc(Cc2ccccc2)n1 + O[N+](=O)[O-] = Cc1nc(Cc2ccccc2)oc1[N+](=O)[O-] + O | nitration of the aromatic ring with nitric acid | -24.7 |
| Cc1coc(Cc2ccccc2)n1 + ClCl = Cc1coc(C(Cl)c2ccccc2)n1 + Cl | chlorination of a saturated carbon | -25.8 |
| Cc1coc(Cc2ccccc2)n1 + ClCl = ClCc1coc(Cc2ccccc2)n1 + Cl | chlorination of a saturated carbon | -26.1 |
| Cc1coc(Cc2ccccc2)n1 + C = Cc1ccccc1 + Cc1coc(C)n1 | exchange of groups with methane | 1.6 |
| C#Cc1c[nH]c([N+](=O)[O-])n1 + O[N+](=O)[O-] = C#Cc1nc([N+](=O)[O-])[nH]c1[N+](=O)[O-] + O | nitration of the aromatic ring with nitric acid | -21.9 |
| C#Cc1c[nH]c([N+](=O)[O-])n1 + C = C#C + Cc1c[nH]c([N+](=O)[O-])n1 | exchange of groups with methane | 4.4 |
| C#Cc1c[nH]c([N+](=O)[O-])n1 + ClCl = C#Cc1nc([N+](=O)[O-])[nH]c1Cl + Cl | chlorination of the aromatic ring | -24.8 |
| C#Cc1c[nH]c([N+](=O)[O-])n1 + [H][H] = C=Cc1c[nH]c([N+](=O)[O-])n1 | hydrogenation of the C#C bond to C=C | -44.4 |
| CN(C)c1ccnc(CO)n1 + C = CO + Cc1nccc(N(C)C)n1 | exchange of groups with methane | 7.3 |
| CN(C)c1ccnc(CO)n1 + ClCl = CN(C)c1ccnc(C(O)Cl)n1 + Cl | chlorination of a saturated carbon | -32.8 |
| CN(C)c1ccnc(CO)n1 = CN(C)c1ccnc(C=O)n1 + [H][H] | loss of hydrogen from the alcohol | 21.9 |
| CN(C)c1ccnc(CO)n1 + O[N+](=O)[O-] = CN(C)c1nc(CO)ncc1[N+](=O)[O-] + O | nitration of the aromatic ring with nitric acid | -22.7 |